**Conformers of COC([SiH3])(Cc1ccccc1)OC, calculated (isolated molecules, atoms numbered as in the SMILES, hydrogens last, ±0.004 eV)**

conformer,shape,ΔE (eV)
1,C1-O2-C3-Si4 176°; O2-C3-C5-C6 164°; C3-C5-C6-C7 -105°; O2-C3-O12-C13 -65°,0.000
2,C1-O2-C3-Si4 -58°; O2-C3-C5-C6 171°; C3-C5-C6-C7 -110°; O2-C3-O12-C13 55°,0.057
3,C1-O2-C3-Si4 -56°; O2-C3-C5-C6 -57°; C3-C5-C6-C7 -113°; O2-C3-O12-C13 53°,0.124
4,C1-O2-C3-Si4 -59°; O2-C3-C5-C6 71°; C3-C5-C6-C7 -74°; O2-C3-O12-C13 -168°,0.137
5,C1-O2-C3-Si4 -81°; O2-C3-C5-C6 170°; C3-C5-C6-C7 73°; O2-C3-O12-C13 -104°,0.142